## Geometry, computed (gas phase, Å, at the energy minimum)

14
C4H3F3O3S
S -2.9702 0.4438 1.7175
C 2.4020 -0.4700 -0.4423
C -1.4542 0.6897 0.8210
C -1.2288 -0.3722 -0.2444
O 0.3074 0.3187 -1.9649
O 1.0943 -0.6451 -0.0619
H -1.2847 -1.3586 0.2145
F 3.1435 -0.9732 0.5265
C 0.1072 -0.1691 -0.8998
H -2.0057 -0.2859 -1.0011
F 2.6772 -1.1150 -1.5633
F 2.7049 0.8041 -0.5950
O -0.6964 1.5981 1.0215
H -2.7964 1.5348 2.4716

Structure: O=C(S)CC(=O)OC(F)(F)F